Effects of one substituent (calculated, gas phase, 298.15 K, ±0.5 kcal/mol)

Bond dissociation enthalpy

| substituent | molecule | product | bond dissociation enthalpy (kcal/mol) |
| --- | --- | --- | --- |
| benzyl | CC(CCc1ccccc1)CC(N)=O | C[C](CCc1ccccc1)CC(N)=O + [H] | 95.6 |
| phenyl | CC(CC(N)=O)Cc1ccccc1 | C[C](CC(N)=O)Cc1ccccc1 + [H] | 96.4 |
| isopropyl | CC(C)CC(C)CC(N)=O | C[C](CC(N)=O)CC(C)C + [H] | 97.0 |
| methyl | CCC(C)CC(N)=O | CC[C](C)CC(N)=O + [H] | 97.0 |
| H | CC(C)CC(N)=O | C[C](C)CC(N)=O + [H] | 97.2 |
| methoxycarbonyl | COC(=O)CC(C)CC(N)=O | COC(=O)C[C](C)CC(N)=O + [H] | 97.4 |
| cyano | CC(CC#N)CC(N)=O | C[C](CC#N)CC(N)=O + [H] | 97.9 |
| acetoxy | CC(=O)OCC(C)CC(N)=O | C[C](COC(C)=O)CC(N)=O + [H] | 99.1 |

| substituent | molecule | product | bond dissociation enthalpy (kcal/mol) |
| --- | --- | --- | --- |
| carbamoyl | NC(=O)c1cccc(CCO)c1 | NC(=O)c1[c]ccc(CCO)c1 + [H] | 111.1 |
| isopropyl | CC(C)c1cccc(CCO)c1 | CC(C)c1[c]ccc(CCO)c1 + [H] | 112.4 |
| H | OCCc1ccccc1 | OCCc1cc[c]cc1 + [H] | 113.0 |
| acetamido | CC(=O)Nc1cccc(CCO)c1 | CC(=O)Nc1[c]ccc(CCO)c1 + [H] | 113.2 |
| chloromethyl | OCCc1cccc(CCl)c1 | OCCc1cc[c]c(CCl)c1 + [H] | 113.4 |
| amino | Nc1cccc(CCO)c1 | Nc1[c]ccc(CCO)c1 + [H] | 113.5 |
| hydroxy | OCCc1cccc(O)c1 | OCCc1cc[c]c(O)c1 + [H] | 113.6 |
| methoxycarbonyl | COC(=O)c1cccc(CCO)c1 | COC(=O)c1[c]ccc(CCO)c1 + [H] | 113.9 |

Deprotonation enthalpy

| substituent | molecule | product | deprotonation enthalpy (kcal/mol) |
| --- | --- | --- | --- |
| nitro | CC(Cc1ccccc1)C[N+](=O)[O-] | CC([CH-][N+](=O)[O-])Cc1ccccc1 | 351.7 |
| formyl | CC(CC=O)Cc1ccccc1 | CC([CH-]C=O)Cc1ccccc1 | 358.9 |
| acetyl | CC(=O)CC(C)Cc1ccccc1 | CC(=O)[CH-]C(C)Cc1ccccc1 | 361.3 |
| carboxy | CC(CC(=O)O)Cc1ccccc1 | CC([CH-]C(=O)O)Cc1ccccc1 | 364.2 |
| methylsulfonyl | CC(Cc1ccccc1)CS(C)(=O)=O | CC([CH-]S(C)(=O)=O)Cc1ccccc1 | 364.8 |
| methoxycarbonyl | COC(=O)CC(C)Cc1ccccc1 | COC(=O)[CH-]C(C)Cc1ccccc1 | 367.1 |
| carbamoyl | CC(CC(N)=O)Cc1ccccc1 | CC([CH-]C(N)=O)Cc1ccccc1 | 369.6 |
| cyano | CC(CC#N)Cc1ccccc1 | CC([CH-]C#N)Cc1ccccc1 | 371.1 |